# Computed conformers (gas phase, atoms numbered as in the SMILES, hydrogens last, from a machine-learned potential, ±0.4 kJ/mol)

## CS(=O)(=O)CNC(=O)[C@@H](N)CF

conformer,shape,relative energy (kJ/mol)
1,C1-S2-C5-N6 -65°; S2-C5-N6-C7 97°; C5-N6-C7-O8 6°; N6-C7-C9-N10 11°; C7-C9-N10-H20 -154°,0.0
2,C1-S2-C5-N6 -71°; S2-C5-N6-C7 94°; C5-N6-C7-O8 2°; N6-C7-C9-N10 -15°; C7-C9-N10-H20 159°,4.4
3,C1-S2-C5-N6 -74°; S2-C5-N6-C7 94°; C5-N6-C7-O8 2°; N6-C7-C9-N10 21°; C7-C9-N10-H20 -165°,4.5
4,C1-S2-C5-N6 69°; S2-C5-N6-C7 -97°; C5-N6-C7-O8 -3°; N6-C7-C9-N10 16°; C7-C9-N10-H20 -163°,5.3

## CS(=O)(=O)CNC(=O)[C@@H](N)Oc1ccccc1

conformer,shape,relative energy (kJ/mol)
1,C1-S2-C5-N6 68°; S2-C5-N6-C7 -117°; C5-N6-C7-O8 -4°; N6-C7-C9-N10 -172°; C7-C9-N10-H25 -15°; hydrogen bond N10-H···O8 2.15 Å,0.0
2,C1-S2-C5-N6 -71°; S2-C5-N6-C7 93°; C5-N6-C7-O8 6°; N6-C7-C9-N10 23°; C7-C9-N10-H25 -170°,3.1
3,C1-S2-C5-N6 -67°; S2-C5-N6-C7 119°; C5-N6-C7-O8 4°; N6-C7-C9-N10 -71°; C7-C9-N10-H25 -55°,5.6
4,C1-S2-C5-N6 69°; S2-C5-N6-C7 -95°; C5-N6-C7-O8 -2°; N6-C7-C9-N10 23°; C7-C9-N10-H25 -169°,6.2